## Calculated isomers (gas phase, 298.15 K, ±0.011 eV)

### C21H31N3

isomer: enthalpy above the lowest of these (eV)
- c1cc2c(c(/N=N/[C@@H]3CCCCN3)c1)C[C@@H]1CCCCCC[C@@H]1C2: 0.000
- c1cc2c(c(/N=N/[C@@H]3CCCCN3)c1)C[C@@H]1CCCCCC[C@H]1C2: 0.012
- c1cc2c(c(/N=N/[C@@H]3CCCCN3)c1)C[C@H]1CCCCCC[C@@H]1C2: 0.032
- c1cc2c(c(/N=N/[C@@H]3CCCCN3)c1)C[C@H]1CCCCCC[C@H]1C2: 0.144

### C6H8O2S

- O=CC/C=C\C(=O)CS: 0.000
- O=CC/C=C/C(=O)CS: 0.004